Conformers, calculated (gas phase, atoms numbered as in the SMILES, hydrogens last, machine-learned potential, ±0.004 eV):

N#COB(O)c1cnncn1

conformer: shape | ΔE (eV)
1: C2-O3-B4-O5 0°; O3-B4-O5-H12 -180°; O3-B4-C6-C7 0° | 0.000
2: C2-O3-B4-O5 0°; O3-B4-O5-H12 0°; O3-B4-C6-C7 178° | 0.103
3: C2-O3-B4-O5 179°; O3-B4-O5-H12 0°; O3-B4-C6-C7 179° | 0.180

N#COB(O)c1nnns1

1: C2-O3-B4-O5 -180°; O3-B4-O5-H11 180°; O3-B4-C6-N7 -179° | 0.000
2: C2-O3-B4-O5 0°; O3-B4-O5-H11 -180°; O3-B4-C6-N7 180° | 0.003
3: C2-O3-B4-O5 0°; O3-B4-O5-H11 0°; O3-B4-C6-N7 3° | 0.091
4: C2-O3-B4-O5 -178°; O3-B4-O5-H11 0°; O3-B4-C6-N7 2° | 0.183

N#COB(O)n1nc(O[C@@](Cl)([N+](=O)[O-])C(F)(F)F)nc1Br

1: C2-O3-B4-O5 0°; O3-B4-O5-H22 -180°; O3-B4-N6-N7 -180°; N7-C8-O9-C10 173°; C8-O9-C10-Cl11 -63°; hydrogen bond O5-H···N7 2.26 Å | 0.000
2: C2-O3-B4-O5 0°; O3-B4-O5-H22 179°; O3-B4-N6-N7 180°; N7-C8-O9-C10 -4°; C8-O9-C10-Cl11 -64° | 0.009
3: C2-O3-B4-O5 0°; O3-B4-O5-H22 -180°; O3-B4-N6-N7 1°; N7-C8-O9-C10 -5°; C8-O9-C10-Cl11 -63° | 0.122
4: C2-O3-B4-O5 0°; O3-B4-O5-H22 0°; O3-B4-N6-N7 -1°; N7-C8-O9-C10 172°; C8-O9-C10-Cl11 -62° | 0.124
5: C2-O3-B4-O5 -161°; O3-B4-O5-H22 5°; O3-B4-N6-N7 18°; N7-C8-O9-C10 -2°; C8-O9-C10-Cl11 -63° | 0.177

N#COB(OC(F)(F)F)c1c(N)nnnc1N

1: C2-O3-B4-O5 -11°; O3-B4-O5-C6 -11°; B4-O5-C6-F7 76°; O3-B4-C10-C11 -2°; C10-C11-N12-H18 3°; hydrogen bond N12-H···O3 2.06 Å; hydrogen bond N17-H···O5 2.05 Å | 0.000
2: C2-O3-B4-O5 -159°; O3-B4-O5-C6 5°; B4-O5-C6-F7 58°; O3-B4-C10-C11 -149°; C10-C11-N12-H18 -175°; hydrogen bond N12-H···O5 2.11 Å | 0.033
3: C2-O3-B4-O5 -8°; O3-B4-O5-C6 -78°; B4-O5-C6-F7 73°; O3-B4-C10-C11 6°; C10-C11-N12-H18 -2°; hydrogen bond N12-H···O3 2.07 Å; hydrogen bond N17-H···O5 2.14 Å | 0.109
4: C2-O3-B4-O5 174°; O3-B4-O5-C6 167°; B4-O5-C6-F7 -17°; O3-B4-C10-C11 127°; C10-C11-N12-H18 170° | 0.171

N#COC(=O)[C@@]1(Cl)C[C@@H](F)CS1

1: C2-O3-C4-O5 0°; O3-C4-C6-Cl7 62° | 0.000
2: C2-O3-C4-O5 0°; O3-C4-C6-Cl7 69° | 0.005
3: C2-O3-C4-O5 -1°; O3-C4-C6-Cl7 -78° | 0.067
4: C2-O3-C4-O5 4°; O3-C4-C6-Cl7 -163° | 0.086

N#COC(=O)[C@@H]1NNC[C@@H]1O[C@@H]1CCOC1

1: C2-O3-C4-O5 6°; O3-C4-C6-N7 -171°; C9-C10-O11-C12 91°; C10-O11-C12-C13 -177° | 0.000
2: C2-O3-C4-O5 10°; O3-C4-C6-N7 -168°; C9-C10-O11-C12 79°; C10-O11-C12-C13 -174° | 0.008
3: C2-O3-C4-O5 8°; O3-C4-C6-N7 -154°; C9-C10-O11-C12 79°; C10-O11-C12-C13 -88° | 0.057
4: C2-O3-C4-O5 10°; O3-C4-C6-N7 -163°; C9-C10-O11-C12 103°; C10-O11-C12-C13 -74° | 0.072
5: C2-O3-C4-O5 4°; O3-C4-C6-N7 -170°; C9-C10-O11-C12 -20°; C10-O11-C12-C13 -151° | 0.150